Calculated electron affinities of radicals (isolated molecules, 298.15 K, from a machine-learned potential, ±0.6 kcal/mol)

radical,anion,electron affinity (kcal/mol)
[CH2]C(=O)c1cccc(S(=O)(=O)NC)c1,[CH2-]C(=O)c1cccc(S(=O)(=O)NC)c1,57.1
C[N]S(=O)(=O)c1cccc(C)c1,C[N-]S(=O)(=O)c1cccc(C)c1,69.4
C[N]S(=O)(=O)c1cccc(C(C)(C)C)c1,C[N-]S(=O)(=O)c1cccc(C(C)(C)C)c1,70.0
C[N]S(=O)(=O)c1cccc(C2CC2)c1,C[N-]S(=O)(=O)c1cccc(C2CC2)c1,71.0
C[N]S(=O)(=O)c1cccc(C(=O)OC)c1,C[N-]S(=O)(=O)c1cccc(C(=O)OC)c1,73.8
C[N]S(=O)(=O)c1cccc(C(=O)O)c1,C[N-]S(=O)(=O)c1cccc(C(=O)O)c1,74.8
C[N]S(=O)(=O)c1cccc(Br)c1,C[N-]S(=O)(=O)c1cccc(Br)c1,75.0
C[N]S(=O)(=O)c1cccc(C(C)=O)c1,C[N-]S(=O)(=O)c1cccc(C(C)=O)c1,75.7
C[N]S(=O)(=O)c1cccc(C#N)c1,C[N-]S(=O)(=O)c1cccc(C#N)c1,79.4
CNS(=O)(=O)c1cccc(C([O])=O)c1,CNS(=O)(=O)c1cccc(C(=O)[O-])c1,93.9